Computed reaction thermochemistry (gas phase, 298.15 K, ±3 kJ/mol)

reaction: type, ΔH (kJ/mol)
C=CC(OC(C)=O)OC(C)=O + hydrogen bromide (Br) = CC(=O)OC(CCBr)OC(C)=O: addition of hydrogen bromide to the C=C bond, -78
CSc1cc(NC(=O)c2nnn[nH]2)ccc1OC(C)N + chlorine (ClCl) = CSc1cc(NC(=O)c2nnn[nH]2)ccc1OC(N)CCl + hydrogen chloride (Cl): chlorination of a saturated carbon, -116
CC(=O)Oc1nc(C2CC2)cs1 + water (O) = acetic acid (CC(=O)O) + Oc1nc(C2CC2)cs1: hydrolysis of the C(=O)-O bond, -19
O=[N+]([O-])CC=Cc1cccc(C2CC2)c1 + chlorine (ClCl) = O=[N+]([O-])C(Cl)C=Cc1cccc(C2CC2)c1 + hydrogen chloride (Cl): chlorination of a saturated carbon, -101
CCCC1CC(C(C)=O)SCC1NOC(=O)c1ncns1 + water (O) = CCCC1CC(C(C)(O)O)SCC1NOC(=O)c1ncns1: hydration of the carbonyl group, -21
COC(=O)COc1cccc(-c2ccccc2)c1 + nitric acid (O[N+](=O)[O-]) = COC(=O)COc1cccc(-c2ccccc2[N+](=O)[O-])c1 + water (O): nitration of the aromatic ring with nitric acid, -108
CC(=O)NCC[N+](C)(C)[O-] + water (O) = acetic acid (CC(=O)O) + C[N+](C)([O-])CCN: hydrolysis of the C(=O)-N bond, 38
N#CCC(=O)CC(O)C(N)=O + methanol (CO) = COC(O)(CC#N)CC(O)C(N)=O: addition of methanol to the carbonyl group, -53